Enthalpies of isomers (computed, isolated molecules, 298.15 K)

C3H4ClNO (±0.3 kcal/mol):

| isomer | relative enthalpy (kcal/mol) |
| --- | --- |
| O=C=NCCCl | 0.0 |
| NC(=O)/C=C/Cl | 0.3 |
| CC(=O)/N=C\Cl | 7.5 |
| C=NC(=O)CCl | 17.2 |
| O=CC/N=C\Cl | 21.3 |

C14H27NO2 (±0.7 kcal/mol):

| isomer | relative enthalpy (kcal/mol) |
| --- | --- |
| N[C@H](O)[C@H]1CCCC[C@@H]1OC1CCCCCC1 | 0.0 |
| CCCO[C@H]1CCC[C@@](C(C)=O)(C(C)(C)C)N1 | 5.6 |
| C[C@H]1C[C@H](O[C@@H](C)N)C[C@@H]2OCCCC[C@H]2C1 | 13.8 |
| CO[C@]12CCCC(C)(C)C[C@H]1CN(CCO)C2 | 17.7 |
| CCCN(C)[C@H]1[C@H]2CCO[C@H]2O[C@@H]1C(C)(C)C | 20.5 |
| CO[C@H]1NCCCCC[C@@H]1OC1CCCCC1 | 22.9 |
| CO[C@H]1CC[C@@H]1OC[C@H]1CCC[C@@H](N(C)C)C1 | 46.5 |